Binding of pairs of molecules (calculated, isolated molecules, best geometry found, against the relaxed molecules far apart, machine-learned potential, ±0.4 kJ/mol)

{"pair": "N[C@@H]1CN1 with CC(N)=O (acetamide)", "interaction_energy_kj_per_mol": -38}